# Conformers of C(=C/[C@H]1C[C@@H]2CCC[C@H]2CN1)/[C@@H]1CCSC1 (computed, gas phase, atoms numbered as in the SMILES, hydrogens last, from a machine-learned potential, ±0.004 eV)

| conformer | shape | energy above the lowest (eV) |
| --- | --- | --- |
| 1 | C1-C2-C3-C4 116°; C2-C1-C12-C13 -116°; C2 on C3 axial; C6 on C5 equatorial; C8 on C9 equatorial | 0.000 |
| 2 | C1-C2-C3-C4 131°; C2-C1-C12-C13 -122°; C2 on C3 axial; C6 on C5 equatorial; C8 on C9 equatorial | 0.004 |
| 3 | C1-C2-C3-C4 99°; C2-C1-C12-C13 -98°; C2 on C3 axial; C6 on C5 equatorial; C8 on C9 equatorial | 0.017 |
| 4 | C1-C2-C3-C4 140°; C2-C1-C12-C13 -113°; C2 on C3 axial; C6 on C5 equatorial; C8 on C9 equatorial | 0.038 |